Electron affinities of radicals (computed, isolated molecules, 298.15 K, machine-learned potential, ±0.5 kcal/mol):

radical                   anion                      electron affinity (kcal/mol)
[C]#CC1CCC(Br)CC1         [C-]#CC1CCC(Br)CC1         73.0
[C]#CC1CCC(C(C)=O)CC1     [C-]#CC1CCC(C(C)=O)CC1     73.8
C#CC1CC[C](C(C)=O)CC1     C#CC1CC[C-](C(C)=O)CC1     38.2
C#CC1CCC(C([CH2])=O)CC1   C#CC1CCC(C([CH2-])=O)CC1   46.9
[C]#CC1CCC(CN)CC1         [C-]#CC1CCC(CN)CC1         69.5
C#CC1CCC(C[NH])CC1        C#CC1CCC(C[NH-])CC1        20.6
[C]#CC1CCC(Cc2ccccc2)CC1  [C-]#CC1CCC(Cc2ccccc2)CC1  67.3
[C]#CC1CCC(F)CC1          [C-]#CC1CCC(F)CC1          71.2
[C]#CC1CCC(N(C)C)CC1      [C-]#CC1CCC(N(C)C)CC1      69.7
[C]#CC1CCC(OC)CC1         [C-]#CC1CCC(OC)CC1         69.0